Calculated isomers (isolated molecules, 298.15 K):

C11H19N3O2S (±1.1 kJ/mol):

isomer: enthalpy above the lowest of these (kJ/mol)
- CC(=O)[C@]12C[C@H](C(N)=O)NCC[C@@H]1CN[C@H]2S: 10
- CC(=O)[C@]12C[C@H](C(N)=O)NCC[C@H]1CN[C@H]2S: 11
- CC(=O)[C@]12C[C@H](C(N)=O)NCC[C@H]1CN[C@@H]2S: 0
- CC(=O)[C@]12C[C@H](C(N)=O)NCC[C@@H]1CN[C@@H]2S: 9

C13H20N4O (±1.2 kJ/mol):

- C[C@H](c1cnncn1)[C@@H]1CO[C@H]2CCCCN[C@H]12: 8
- C[C@H](c1cnncn1)[C@H]1CO[C@@H]2CCCCN[C@@H]12: 11
- C[C@H](c1cnncn1)[C@H]1CO[C@@H]2CCCCN[C@H]12: 0
- C[C@H](c1cnncn1)[C@H]1CO[C@H]2CCCCN[C@@H]12: 5

C10H18O (±0.9 kJ/mol):

- OC[C@@H]1CC[C@H](C2CC2)CC1: 7
- OC[C@@H]1CC[C@@H](C2CC2)CC1: 0

C14H19N (±1 kJ/mol):

- Cc1ccc(/N=C/C=C/C(C)(C)C)cc1: 0
- Cc1ccc(/N=C\C=C/C(C)(C)C)cc1: 32
- Cc1ccc(/N=C/C=C\C(C)(C)C)cc1: 20
- Cc1ccc(/N=C\C=C\C(C)(C)C)cc1: 10

C18H30N4S (±1.4 kJ/mol):

- C(#C[C@H]1NCCCS1)[C@H]1CC[C@@H]2[C@H]3CCNCN[C@H]3C[C@H]2NC1: 5
- C(#C[C@H]1NCCCS1)[C@H]1CC[C@@H]2[C@H]3CCNCN[C@@H]3C[C@@H]2NC1: 0
- C(#C[C@H]1NCCCS1)[C@H]1CC[C@H]2[C@H]3CCNCN[C@@H]3C[C@H]2NC1: 19
- C(#C[C@H]1NCCCS1)[C@H]1CC[C@@H]2[C@H]3CCNCN[C@H]3C[C@@H]2NC1: 22

C20H35NO2S (±4 kJ/mol):

- C=C[C@H]1CC[C@H](O[C@@H]2CCCCS2)CC[C@H]2CC[C@@H](CO)N[C@@]21C: 166
- O=C(O[C@H]1CCCSCC1)[C@H]1CCCC[C@@H]1CCC1CCNCC1: 0
- CO[C@H]1CC[C@H](CC[C@]2(N)SCC[C@H]3CCO[C@H]32)C[C@@H]2CCC[C@@H]21: 95
- OCC[C@]12CCNCO[C@@H]1C[C@H]1CCC[C@H]1[C@@H]2SC1CCCCC1: 91
- C#C[C@H]1CC[C@@H]2O[C@H](OC)S[C@H](C(C)(C)CNCC(C)(C)C)[C@H]2C1: 260